## Computed bonds broken and formed (isolated molecules, 298.15 K, bond dissociation enthalpies in kcal/mol, machine-learned potential, ±0.6 kcal/mol)

CC(=O)Oc1csc(Cc2ccccc2)n1 + hydrogen chloride, Cl -> CC(=O)Oc1csc(Cl)n1 + toluene, Cc1ccccc1; broken C-C in CC(=O)Oc1csc(Cc2ccccc2)n1 92.7, Cl-H in hydrogen chloride, Cl 103.0; formed C-Cl in CC(=O)Oc1csc(Cl)n1 93.5, C-H in toluene, Cc1ccccc1 89.5; ΔH 195.7 - 183.0 = 12.7 kcal/mol